Computed bond dissociation enthalpies (gas phase, 298.15 K, some bonds left out, ±2 kJ/mol)

**CC(=O)Nc1cccc(C(=O)NCC#N)c1**

bond,radicals formed,bond dissociation enthalpy (kJ/mol)
C-H,CC(=O)Nc1[c]ccc(C(=O)NCC#N)c1 + [H],474
C-H,CC(=O)Nc1c[c]cc(C(=O)NCC#N)c1 + [H],473
C-H,CC(=O)Nc1cc[c]c(C(=O)NCC#N)c1 + [H],469
C-N,CC([NH])=O + N#CCNC(=O)c1c[c]ccc1,465
C-H,CC(=O)Nc1[c]c(C(=O)NCC#N)ccc1 + [H],460
C-C,[CH2]NC(=O)c1cccc(NC(C)=O)c1 + [C]#N,459
N-H,CC(=O)Nc1cccc(C(=O)[N]CC#N)c1 + [H],451
C-C,CC(=O)Nc1c[c]ccc1 + N#CCN[C]=O,434
C-H,[CH2]C(=O)Nc1cccc(C(=O)NCC#N)c1 + [H],410
N-H,CC(=O)[N]c1cccc(C(=O)NCC#N)c1 + [H],408
C-N,CC(=O)Nc1cccc([C]=O)c1 + N#CC[NH],406
C-C,[CH3] + N#CCNC(=O)c1cccc(N[C]=O)c1,372
C-N,C[C]=O + N#CCNC(=O)c1cccc([NH])c1,353
C-N,CC(=O)Nc1cccc(C([NH])=O)c1 + [CH2]C#N,353
C-H,CC(=O)Nc1cccc(C(=O)N[CH]C#N)c1 + [H],353

**CSCC(=O)F**

bond,radicals formed,bond dissociation enthalpy (kJ/mol)
C-F,CSC[C]=O + [F],502
C-H,[CH2]SCC(=O)F + [H],398
C-C,[CH2]SC + O=[C]F,363
C-H,CS[CH]C(=O)F + [H],351
C-S,[CH3] + O=C(F)C[S],317
C-S,C[S] + [CH2]C(=O)F,281

**C1CCC2CCCC2C1**

bond,radicals formed,bond dissociation enthalpy (kJ/mol)
C-H,[CH]1CCCC2CCCC12 + [H],414
C-H,[CH]1CCC2CCCC2C1 + [H],414
C-H,[CH]1CCC2CCCCC12 + [H],406
C-H,[CH]1CC2CCCCC2C1 + [H],404
C-H,C1CCC2CCC[C]2C1 + [H],397

**CC(CBr)c1ccccc1**

bond,radicals formed,bond dissociation enthalpy (kJ/mol)
C-H,CC(CBr)c1cc[c]cc1 + [H],473
C-H,CC(CBr)c1c[c]ccc1 + [H],471
C-H,CC(CBr)c1[c]cccc1 + [H],468
C-H,[CH2]C(CBr)c1ccccc1 + [H],425
C-H,CC([CH]Br)c1ccccc1 + [H],414
C-C,C[CH]CBr + [c]1ccccc1,409
C-H,C[C](CBr)c1ccccc1 + [H],356
C-C,C[CH]c1ccccc1 + [CH2]Br,322
C-C,[CH3] + BrC[CH]c1ccccc1,318
C-Br,[CH2]C(C)c1ccccc1 + [Br],299

**CCC=CC=CCCO**

bond,radicals formed,bond dissociation enthalpy (kJ/mol)
C-C,[CH]=CCC + [CH]=CCCO,492
C-H,CCC=CC=[C]CCO + [H],456
C-H,CC[C]=CC=CCCO + [H],456
O-H,CCC=CC=CCC[O] + [H],444
C-C,[CH]=CC=CCC + [CH2]CO,431
C-H,CCC=C[C]=CCCO + [H],430
C-H,CCC=[C]C=CCCO + [H],430
C-H,[CH2]CC=CC=CCCO + [H],425
C-C,[CH2]C + [CH]=CC=CCCO,424
C-O,[CH2]CC=CC=CCC + [OH],400
C-H,CCC=CC=CC[CH]O + [H],397
C-H,CCC=CC=C[CH]CO + [H],339
C-C,[CH3] + [CH2]C=CC=CCCO,292
C-C,[CH2]C=CC=CCC + [CH2]O,284

**NNC1CC(C#Cc2cnccc2S(N)(=O)=O)CCS1**

bond,radicals formed,bond dissociation enthalpy (kJ/mol)
C-C,[C]#CC1CCSC(NN)C1 + NS(=O)(=O)c1[c]cncc1,598
C-C,NNC1C[CH]CCS1 + [C]#Cc1cnccc1S(N)(=O)=O,520
C-H,NNC1CC(C#Cc2cnc[c]c2S(N)(=O)=O)CCS1 + [H],483
C-H,NNC1CC(C#Cc2[c]nccc2S(N)(=O)=O)CCS1 + [H],454
N-H,[NH]S(=O)(=O)c1ccncc1C#CC1CCSC(NN)C1 + [H],453
C-H,NNC1CC(C#Cc2cn[c]cc2S(N)(=O)=O)CCS1 + [H],453
C-H,NNC1[CH]C(C#Cc2cnccc2S(N)(=O)=O)CCS1 + [H],418
C-H,NNC1CC(C#Cc2cnccc2S(N)(=O)=O)[CH]CS1 + [H],415
C-H,NNC1CC(C#Cc2cnccc2S(N)(=O)=O)C[CH]S1 + [H],395
C-H,NN[C]1CC(C#Cc2cnccc2S(N)(=O)=O)CCS1 + [H],377
C-S,NNC1CC(C#Cc2[c]ccnc2)CCS1 + N[S](=O)=O,354
C-H,NNC1C[C](C#Cc2cnccc2S(N)(=O)=O)CCS1 + [H],344
N-H,[NH]NC1CC(C#Cc2cnccc2S(N)(=O)=O)CCS1 + [H],339
N-S,NNC1CC(C#Cc2cnccc2[S](=O)=O)CCS1 + [NH2],333
N-H,N[N]C1CC(C#Cc2cnccc2S(N)(=O)=O)CCS1 + [H],323
N-N,[NH2] + [NH]C1CC(C#Cc2cnccc2S(N)(=O)=O)CCS1,268
C-N,[NH]N + NS(=O)(=O)c1ccncc1C#CC1C[CH]SCC1,263

**CC(=O)CCC(C)(C)NC(C)Cc1conn1**

bond,radicals formed,bond dissociation enthalpy (kJ/mol)
C-C,[CH2]C(C)NC(C)(C)CCC(C)=O + [c]1conn1,480
C-H,[CH2]C(C)(CCC(C)=O)NC(C)Cc1conn1 + [H],419
C-H,[CH2]C(Cc1conn1)NC(C)(C)CCC(C)=O + [H],417
C-H,CC(=O)C[CH]C(C)(C)NC(C)Cc1conn1 + [H],414
C-H,[CH2]C(=O)CCC(C)(C)NC(C)Cc1conn1 + [H],410
N-H,CC(=O)CCC(C)(C)[N]C(C)Cc1conn1 + [H],395
C-H,C[C](Cc1conn1)NC(C)(C)CCC(C)=O + [H],382
C-H,CC(=O)CCC(C)(C)NC(C)[CH]c1conn1 + [H],371
C-H,CC(=O)[CH]CC(C)(C)NC(C)Cc1conn1 + [H],371
C-C,[CH3] + CC(Cc1conn1)NC(C)(C)CC[C]=O,352
C-C,[CH2]C(C)=O + [CH2]C(C)(C)NC(C)Cc1conn1,350
C-C,C[C]=O + [CH2]CC(C)(C)NC(C)Cc1conn1,348
C-N,CC(=O)CCC(C)(C)[NH] + C[CH]Cc1conn1,344
C-C,C[C](CCC(C)=O)NC(C)Cc1conn1 + [CH3],340
C-N,C[C](C)CCC(C)=O + CC([NH])Cc1conn1,337
C-C,CC(=O)CCC(C)(C)N[CH]Cc1conn1 + [CH3],330
C-C,[CH2]CC(C)=O + C[C](C)NC(C)Cc1conn1,329
C-C,C[CH]NC(C)(C)CCC(C)=O + [CH2]c1conn1,300

**OB(O)C1C=C(CCl)C1**

bond,radicals formed,bond dissociation enthalpy (kJ/mol)
B-O,[OH] + O[B]C1C=C(CCl)C1,628
O-H,[O]B(O)C1C=C(CCl)C1 + [H],476
C-H,OB(O)C1[C]=C(CCl)C1 + [H],466
C-C,OB(O)C1C=[C]C1 + [CH2]Cl,425
C-B,O[B]O + ClCC1=C[CH]C1,393
C-H,OB(O)C1[CH]C(CCl)=C1 + [H],384
C-H,OB(O)[C]1C=C(CCl)C1 + [H],356
C-H,OB(O)C1C=C([CH]Cl)C1 + [H],353
C-Cl,[CH2]C1=CC(B(O)O)C1 + [Cl],290